Relaxed molecules: computed positions (Å); atoms in the order of the SMILES, hydrogens last

{"atoms": ["C", "Si", "C", "C", "C", "N", "C", "C", "C", "C", "C", "C", "C", "C", "Cl", "C", "C", "H", "H", "H", "H", "H", "H", "H", "H", "H", "H", "H", "H", "H", "H", "H", "H"],
 "positions": [[1.44, 2.35, -2.15], [0.36, 0.99, -1.48], [-1.18, 1.75, -0.74], [-0.09, -0.17, -2.88], [1.39, 0.06, -0.19], [2.72, 0.16, -0.43], [3.58, -0.38, 0.44], [3.19, -1.03, 1.6], [1.83, -1.15, 1.85], [0.91, -0.63, 0.94], [-0.54, -0.81, 1.19], [-1.31, -1.58, 0.32], [-2.67, -1.74, 0.53], [-3.27, -1.12, 1.62], [-4.97, -1.3, 1.88], [-2.52, -0.36, 2.51], [-1.16, -0.21, 2.29], [1.75, 3.03, -1.35], [0.9, 2.93, -2.9], [2.34, 1.94, -2.59], [-1.93, 1.02, -0.46], [-0.94, 2.34, 0.14], [-1.63, 2.42, -1.48], [0.8, -0.67, -3.26], [-0.54, 0.39, -3.7], [-0.8, -0.94, -2.57], [4.63, -0.28, 0.19], [3.92, -1.43, 2.28], [1.47, -1.67, 2.73], [-0.84, -2.07, -0.52], [-3.27, -2.34, -0.14], [-3.0, 0.12, 3.35], [-0.57, 0.4, 2.96]]}

Bonds of each atom but hydrogen, with their lengths:
C1: Si2 1.86, H18 1.09, H19 1.09, H20 1.08
Si2: C1 1.86, C3 1.87, C4 1.87, C5 1.89
C3: Si2 1.87, H21 1.08, H22 1.09, H23 1.09
C4: Si2 1.87, H24 1.09, H25 1.09, H26 1.09
C5: Si2 1.89, N6 1.36, C10 1.41
N6: C5 1.36, C7 1.34
C7: N6 1.34, C8 1.39, H27 1.08
C8: C7 1.39, C9 1.39, H28 1.07
C9: C8 1.39, C10 1.39, H29 1.08
C10: C5 1.41, C9 1.39, C11 1.48
C11: C10 1.48, C12 1.39, C17 1.40
C12: C11 1.39, C13 1.39, H30 1.08
C13: C12 1.39, C14 1.39, H31 1.08
C14: C13 1.39, Cl15 1.73, C16 1.39
Cl15: C14 1.73
C16: C14 1.39, C17 1.39, H32 1.08
C17: C11 1.40, C16 1.39, H33 1.08

Aromatic bonds: C5:N6, C5:C10, N6:C7, C7:C8, C8:C9, C9:C10, C11:C12, C11:C17, C12:C13, C13:C14, C14:C16, C16:C17

SMILES: C[Si](C)(C)c1ncccc1-c1ccc(Cl)cc1

{"atoms": ["C", "C", "C", "C", "O", "C", "C", "C", "C", "C", "C", "Cl", "C", "C", "H", "H", "H", "H", "H", "H", "H", "H", "H", "H", "H", "H", "H"],
 "positions": [[2.79, -3.13, 0.89], [1.56, -2.78, 0.53], [0.64, -1.97, 1.39], [-0.63, -2.72, 1.74], [0.23, -0.78, 0.7], [1.21, 0.14, 0.52], [1.02, 1.31, -0.11], [-0.19, 1.85, -0.71], [-1.42, 1.19, -0.72], [-2.54, 1.77, -1.32], [-2.43, 3.02, -1.91], [-3.82, 3.74, -2.65], [-1.22, 3.7, -1.92], [-0.11, 3.11, -1.32], [3.42, -3.74, 0.25], [3.21, -2.83, 1.84], [1.16, -3.08, -0.43], [1.17, -1.68, 2.31], [-1.14, -3.02, 0.83], [-0.39, -3.61, 2.32], [-1.29, -2.08, 2.32], [2.18, -0.13, 0.91], [1.91, 1.93, -0.16], [-1.52, 0.22, -0.26], [-3.49, 1.26, -1.32], [-1.15, 4.67, -2.38], [0.83, 3.64, -1.33]]}

Bonds of each atom but hydrogen, with their lengths:
C1: C2 1.33, H15 1.09, H16 1.08
C2: C1 1.33, C3 1.50, H17 1.08
C3: C2 1.50, C4 1.52, O5 1.44, H18 1.10
C4: C3 1.52, H19 1.09, H20 1.09, H21 1.09
O5: C3 1.44, C6 1.36
C6: O5 1.36, C7 1.34, H22 1.08
C7: C6 1.34, C8 1.45, H23 1.09
C8: C7 1.45, C9 1.40, C14 1.40
C9: C8 1.40, C10 1.40, H24 1.08
C10: C9 1.40, C11 1.39, H25 1.08
C11: C10 1.39, Cl12 1.73, C13 1.39
Cl12: C11 1.73
C13: C11 1.39, C14 1.39, H26 1.08
C14: C8 1.40, C13 1.39, H27 1.08

Double bonds: C1=C2, C6=C7
Aromatic bonds: C8:C9, C8:C14, C9:C10, C10:C11, C11:C13, C13:C14

C3 [C@H]: H18, C4, O5 anticlockwise seen from C2
C6=C7 Z: O5 and C8 on the same side

SMILES: C=C[C@H](C)O/C=C\c1ccc(Cl)cc1